Vibrations of CS/C=C\B(O)O, C3H7BO2S (calculated, isolated molecules, harmonic)

Frequencies (harmonic, cm-1): 47, 82, 152, 171, 211, 280, 329, 434, 569, 614, 649, 675, 709, 746, 766, 832, 978, 991, 1002, 1035, 1086, 1184, 1310, 1360, 1413, 1432, 1477, 1491, 1622, 3052, 3131, 3145, 3155, 3158, 3751, 3856
Zero-point energy: 67.0 kcal/mol
Entropy at 298.15 K (vibrations below 60 cm^-1 counted as 60): 380.5 J/(mol K)
Rotational constants (GHz): 5.524, 1.079, 0.948